Computed reaction enthalpies from bond strengths (gas phase, 298.15 K, bond dissociation enthalpies in kJ/mol, ±2 kJ/mol):

N#CCc1c[nH]c2ccccc12 + F -> N#CCF + c1ccc2[nH]ccc2c1
Broken: C-C in N#CCc1c[nH]c2ccccc12 429.5, F-H in F 570.3
Formed: C-F in N#CCF 412.9, C-H in c1ccc2[nH]ccc2c1 501.3
ΔH = 999.8 - 914.2 = 85.6 kJ/mol